Bond lengths and angles (computed, isolated molecules, atoms numbered as in the SMILES, hydrogens last)

N#C[C@@H](CS)c1ccc(N)cc1

bond: length (Å)
- N1#C2: 1.157
- C2-C3: 1.467
- C3-C4: 1.538
- C4-S5: 1.808
- C3-C6: 1.513
- C6:C7: 1.393
- C7:C8: 1.387
- C8:C9: 1.397
- C9-N10: 1.393
- C9:C11: 1.396
- C11:C12: 1.387
- C12:C6: 1.392
- C3-H13: 1.091
- C4-H14: 1.088
- C4-H15: 1.089
- S5-H16: 1.339
- C7-H17: 1.083
- C8-H18: 1.082
- N10-H19: 1.006
- N10-H20: 1.006
- C11-H21: 1.082
- C12-H22: 1.082

angle: value (degrees)
- N1-C2-C3: 177.3
- C2-C3-C4: 109.3
- C2-C3-C6: 111.8
- C4-C3-C6: 110.7
- C3-C4-S5: 114.4
- C3-C6-C7: 119.4
- C3-C6-C12: 122.0
- C7-C6-C12: 118.5
- C6-C7-C8: 121.1
- C7-C8-C9: 120.4
- C8-C9-N10: 120.6
- C8-C9-C11: 118.6
- N10-C9-C11: 120.7
- C9-C11-C12: 120.6

N#C[C@@H](CS)c1ccc([N+](=O)[O-])cc1

bond: length (Å)
- N1#C2: 1.156
- C2-C3: 1.465
- C3-C4: 1.540
- C4-S5: 1.806
- C3-C6: 1.514
- C6:C7: 1.395
- C7:C8: 1.387
- C8:C9: 1.386
- C9-N10: 1.469
- N10=O11: 1.221
- N10-O12: 1.222
- C9:C13: 1.385
- C13:C14: 1.389
- C14:C6: 1.393
- C3-H15: 1.091
- C4-H16: 1.088
- C4-H17: 1.089
- S5-H18: 1.339
- C7-H19: 1.082
- C8-H20: 1.078
- C13-H21: 1.078
- C14-H22: 1.081

angle: value (degrees)
- N1-C2-C3: 177.4
- C2-C3-C4: 109.5
- C2-C3-C6: 111.9
- C4-C3-C6: 110.2
- C3-C4-S5: 114.1
- C3-C6-C7: 118.5
- C3-C6-C14: 121.7
- C7-C6-C14: 119.6
- C6-C7-C8: 120.7
- C7-C8-C9: 118.3
- C8-C9-N10: 118.8
- C8-C9-C13: 122.4
- N10-C9-C13: 118.8
- C9-N10-O11: 117.5